Calculated reaction enthalpies from bond strengths (gas phase, 298.15 K, bond dissociation enthalpies in kJ/mol, from a machine-learned potential, ±3 kJ/mol)

C=CC=C(C(=O)c1ccc(N)cc1)C(C)C + ClCl → Cl + C=CC=C(C(=O)c1ccc(N)c(Cl)c1)C(C)C
Broken: H-C in C=CC=C(C(=O)c1ccc(N)cc1)C(C)C 473.4, Cl-Cl in ClCl 242.0
Formed: H-Cl in Cl 431.1, C-Cl in C=CC=C(C(=O)c1ccc(N)c(Cl)c1)C(C)C 412.4
ΔH = 715.4 - 843.5 = -128.1 kJ/mol